Geometry, computed (gas phase, Å, at the energy minimum)

18
C6H9FO2
C 0.644 -1.083 1.197
C -0.265 -0.554 0.103
H -1.374 2.322 0.394
H -1.479 -1.298 -1.510
O 0.969 -2.245 1.289
H 0.734 -2.833 -0.766
H 1.009 -0.332 1.913
H 1.102 2.398 -1.154
O 0.219 -2.380 -1.442
C 0.498 1.769 -0.513
H -1.374 -2.381 -0.117
H 1.115 0.028 -1.499
H -1.092 -0.052 0.616
C -0.303 2.452 0.551
F -0.018 1.921 1.811
C 0.501 0.449 -0.713
C -0.806 -1.696 -0.752
H -0.079 3.515 0.593
SMILES: O=C[C@@H](/C=C\CF)CO

25
C11H9F3O2
C 0.596 -0.628 -0.801
H -2.068 0.974 1.625
C 0.120 0.403 0.008
C -2.195 1.383 0.634
H -2.413 -0.670 -0.221
H -1.004 1.913 -1.116
C 0.838 0.749 1.152
C -2.422 0.378 -0.474
O -3.996 -0.264 -2.086
C -3.329 0.785 -1.564
C -1.119 1.143 -0.364
H 2.559 0.350 2.373
F 3.844 -2.846 0.452
O -3.471 1.913 -1.965
H 0.475 1.546 1.786
C 3.758 -1.633 1.006
C 2.009 0.081 1.483
H 0.039 -0.909 -1.685
H -4.557 0.096 -2.786
C 1.766 -1.302 -0.478
H 2.124 -2.106 -1.105
F 3.908 -1.785 2.327
F 4.819 -0.932 0.576
H -2.751 2.305 0.559
C 2.470 -0.945 0.666
SMILES: O=C(O)[C@@H]1C[C@H]1c1ccc(C(F)(F)F)cc1

20
C5H9NO4S
C 1.075 0.023 0.695
H 1.579 2.518 1.281
O 0.491 -3.084 -0.260
C -0.200 -0.878 0.811
C -1.320 -0.391 -1.707
H 0.838 3.131 -0.212
H -0.501 0.302 -1.882
H 2.672 -1.233 -0.250
H -2.226 -0.059 -2.209
O -1.994 0.963 0.416
O -2.659 -1.421 0.266
S -1.710 -0.383 0.009
O 1.031 1.122 -0.151
C 0.797 2.349 0.538
H -1.070 -1.407 -2.003
H -0.498 -1.150 1.822
N 1.723 -1.100 0.060
C 0.655 -1.956 0.103
H 1.500 0.304 1.662
H -0.182 2.349 1.012
SMILES: CO[C@@H]1NC(=O)[C@@H]1S(C)(=O)=O

48
C17H24F3NO2S
C -4.157 -1.239 1.574
H -0.149 2.482 1.559
C 1.855 -0.792 -1.091
H 0.494 -2.316 -1.919
O -1.680 -0.599 -1.885
C -0.122 2.779 0.510
H -5.189 -1.531 1.694
C 2.253 0.867 1.278
H 0.360 -0.458 -3.531
C 2.909 -0.506 1.164
S -1.771 -0.453 2.111
C 2.107 -1.446 0.267
H 2.194 -2.530 -2.262
H 2.490 0.315 -3.562
C -1.105 -0.634 -0.584
H 3.034 -0.943 2.156
C -2.175 -0.764 0.470
C 1.204 -1.150 -3.547
C -3.469 -1.177 0.331
H -3.904 -1.435 -0.622
H 1.912 3.506 0.656
O 2.378 -0.510 -4.037
H 0.937 0.979 -1.922
H 1.322 0.771 1.839
H 2.905 1.588 -0.628
H -0.609 3.752 0.433
C 1.406 -1.778 -2.177
F -5.042 -1.097 4.211
H 0.973 -1.929 -4.271
C -3.357 -0.880 2.619
H -0.518 -1.545 -0.575
H 1.162 -1.704 0.753
C -3.741 -0.843 4.056
C 1.077 0.527 -0.925
F -3.068 -1.747 4.781
H 2.653 -2.380 0.120
H -1.906 1.652 0.086
C -0.894 1.758 -0.306
F -3.493 0.350 4.612
H 3.912 -0.393 0.739
H -0.972 2.106 -1.348
H 2.899 1.545 1.840
C 1.956 1.481 -0.091
H 1.313 3.321 -0.985
H -2.304 0.133 -1.916
C 1.314 2.862 0.009
H 2.839 -0.450 -1.435
N -0.230 0.454 -0.251
SMILES: OCC[C@@H]1CCC[C@@H]2CCCN([C@H](O)c3ccc(C(F)(F)F)s3)[C@@H]21

48
C17H24F3NO2S
C -0.597 -0.932 -2.325
O -1.702 -1.964 -0.465
H 3.842 0.704 -0.450
H 0.293 1.815 3.506
F 0.438 1.893 -5.673
H -2.851 0.517 2.855
C 2.802 0.448 -0.229
C -1.478 -1.412 -3.251
F 1.718 0.206 -6.023
N -0.327 -0.038 -0.099
H -1.782 -1.193 -5.442
H -3.210 1.669 0.633
C -1.205 -0.943 -4.565
C 2.541 0.670 1.247
H 3.115 1.550 1.548
H 2.763 -1.041 -1.484
H 1.625 -0.916 3.596
H 1.061 -0.073 5.021
H -0.569 -1.779 3.926
H 2.153 1.091 -0.829
H -0.908 1.959 -0.054
H -1.554 -1.348 1.919
C -1.025 -0.459 2.265
H -3.099 -0.086 0.471
H 0.353 -1.856 -0.659
H 2.029 1.597 3.513
O 2.578 -0.925 -0.550
C 1.089 1.126 3.217
F -0.255 0.255 -6.892
H -2.299 -2.061 -2.991
H -1.558 1.636 2.465
C 1.093 0.903 1.694
C -2.540 0.813 0.734
C 0.142 -0.247 1.281
C -0.522 -1.232 -0.848
H -1.214 -0.224 4.399
S 0.571 0.107 -3.041
H 2.965 -0.178 1.793
C -0.528 -0.712 3.702
C 0.888 -0.191 3.951
C 0.445 0.559 -5.797
C -1.369 0.983 -0.229
C -0.119 -0.118 -4.599
H -1.532 -2.898 -0.611
H 0.745 1.818 1.208
H 0.732 -1.167 1.261
C -2.025 0.694 2.163
H -1.716 0.981 -1.261
SMILES: OCC[C@@H]1CCC[C@H]2CCCN([C@@H](O)c3ccc(C(F)(F)F)s3)[C@H]21

23
C7H11NO4
H -1.975 -1.062 0.371
C -1.227 2.456 -1.094
O -0.339 -1.739 3.316
C 0.666 0.252 -1.386
C 1.462 -0.766 0.740
N -0.135 -1.993 2.139
H -1.591 3.281 -0.491
H 1.458 1.336 0.257
C -0.943 -1.016 0.023
O -0.020 -3.116 1.671
H -0.259 0.038 1.785
H -1.413 0.007 -1.832
H 2.116 -0.632 1.601
C -0.793 0.149 -0.942
H -0.241 2.708 -1.494
C 1.650 0.388 -0.250
C 0.010 -0.834 1.196
H 1.721 -1.713 0.265
O -1.174 1.321 -0.247
H -0.708 -1.949 -0.489
O 0.987 0.199 -2.551
H 2.659 0.402 -0.656
H -1.909 2.284 -1.930
SMILES: CO[C@@H]1C[C@@H]([N+](=O)[O-])CCC1=O